# Computed bond strengths (gas phase, 298.15 K, some bonds left out, machine-learned potential, ±0.02 eV)

## CC(C)C(N)C(=O)OCBr

| bond | radicals formed | bond dissociation enthalpy (eV) |
| --- | --- | --- |
| C-C | C[CH]C + N[CH]C(=O)OCBr | 2.970 |
| C-Br | [CH2]OC(=O)C(N)C(C)C + [Br] | 2.975 |
| C-H | CC(C)[C](N)C(=O)OCBr + [H] | 3.424 |
| C-N | CC(C)[CH]C(=O)OCBr + [NH2] | 3.486 |
| C-C | CC(C)[CH]N + O=[C]OCBr | 3.843 |
| C-C | [CH3] + C[CH]C(N)C(=O)OCBr | 3.887 |
| C-O | CC(C)C(N)[C]=O + [O]CBr | 4.181 |
| C-H | C[C](C)C(N)C(=O)OCBr + [H] | 4.228 |
| C-H | CC(C)C(N)C(=O)O[CH]Br + [H] | 4.348 |
| N-H | CC(C)C([NH])C(=O)OCBr + [H] | 4.394 |
| C-H | [CH2]C(C)C(N)C(=O)OCBr + [H] | 4.457 |

## CC(C)C(N)C(=O)OCC(=O)O

| bond | radicals formed | bond dissociation enthalpy (eV) |
| --- | --- | --- |
| C-C | C[CH]C + N[CH]C(=O)OCC(=O)O | 3.017 |
| C-N | CC(C)[CH]C(=O)OCC(=O)O + [NH2] | 3.517 |
| C-H | CC(C)[C](N)C(=O)OCC(=O)O + [H] | 3.536 |
| C-C | CC(C)[CH]N + O=[C]OCC(=O)O | 3.876 |
| C-C | [CH3] + C[CH]C(N)C(=O)OCC(=O)O | 3.882 |
| C-C | [CH2]OC(=O)C(N)C(C)C + O=[C]O | 3.925 |
| C-H | CC(C)C(N)C(=O)O[CH]C(=O)O + [H] | 4.093 |
| C-H | C[C](C)C(N)C(=O)OCC(=O)O + [H] | 4.189 |
| C-O | CC(C)C(N)[C]=O + [O]CC(=O)O | 4.386 |
| N-H | CC(C)C([NH])C(=O)OCC(=O)O + [H] | 4.402 |
| C-H | [CH2]C(C)C(N)C(=O)OCC(=O)O + [H] | 4.462 |
| C-O | CC(C)C(N)C(=O)OC[C]=O + [OH] | 4.764 |
| O-H | CC(C)C(N)C(=O)OCC([O])=O + [H] | 4.856 |

## CC(C)C(N)C(=O)OCC(C)(C)C

| bond | radicals formed | bond dissociation enthalpy (eV) |
| --- | --- | --- |
| C-C | C[CH]C + CC(C)(C)COC(=O)[CH]N | 3.012 |
| C-H | CC(C)[C](N)C(=O)OCC(C)(C)C + [H] | 3.470 |
| C-N | CC(C)[CH]C(=O)OCC(C)(C)C + [NH2] | 3.512 |
| C-C | CC(C)[CH]N + CC(C)(C)CO[C]=O | 3.762 |
| C-C | [CH2]OC(=O)C(N)C(C)C + C[C](C)C | 3.810 |
| C-C | [CH3] + C[CH]C(N)C(=O)OCC(C)(C)C | 3.852 |
| C-C | C[C](C)COC(=O)C(N)C(C)C + [CH3] | 3.852 |
| C-H | C[C](C)C(N)C(=O)OCC(C)(C)C + [H] | 4.204 |
| C-H | CC(C)C(N)C(=O)O[CH]C(C)(C)C + [H] | 4.291 |
| C-O | CC(C)C(N)[C]=O + CC(C)(C)C[O] | 4.298 |
| N-H | CC(C)C([NH])C(=O)OCC(C)(C)C + [H] | 4.357 |
| C-H | [CH2]C(C)C(N)C(=O)OCC(C)(C)C + [H] | 4.415 |
| C-H | [CH2]C(C)(C)COC(=O)C(N)C(C)C + [H] | 4.462 |

## CC(C)C(N)C(=O)OCC(F)(F)F

| bond | radicals formed | bond dissociation enthalpy (eV) |
| --- | --- | --- |
| C-C | C[CH]C + N[CH]C(=O)OCC(F)(F)F | 2.975 |
| C-H | CC(C)[C](N)C(=O)OCC(F)(F)F + [H] | 3.456 |
| C-N | CC(C)[CH]C(=O)OCC(F)(F)F + [NH2] | 3.495 |
| C-C | CC(C)[CH]N + O=[C]OCC(F)(F)F | 3.851 |
| C-C | [CH3] + C[CH]C(N)C(=O)OCC(F)(F)F | 3.893 |
| C-C | [CH2]OC(=O)C(N)C(C)C + F[C](F)F | 4.191 |
| C-H | C[C](C)C(N)C(=O)OCC(F)(F)F + [H] | 4.242 |
| C-O | CC(C)C(N)[C]=O + [O]CC(F)(F)F | 4.317 |
| C-H | CC(C)C(N)C(=O)O[CH]C(F)(F)F + [H] | 4.354 |
| N-H | CC(C)C([NH])C(=O)OCC(F)(F)F + [H] | 4.393 |
| C-H | [CH2]C(C)C(N)C(=O)OCC(F)(F)F + [H] | 4.426 |
| C-F | CC(C)C(N)C(=O)OC[C](F)F + [F] | 5.502 |

## CC(C)C(N)C(=O)OCC(N)=O

| bond | radicals formed | bond dissociation enthalpy (eV) |
| --- | --- | --- |
| C-C | C[CH]C + N[CH]C(=O)OCC(N)=O | 2.990 |
| C-H | CC(C)[C](N)C(=O)OCC(N)=O + [H] | 3.482 |
| C-N | CC(C)[CH]C(=O)OCC(N)=O + [NH2] | 3.502 |
| C-C | [CH2]OC(=O)C(N)C(C)C + N[C]=O | 3.743 |
| C-C | CC(C)[CH]N + NC(=O)CO[C]=O | 3.815 |
| C-C | [CH3] + C[CH]C(N)C(=O)OCC(N)=O | 3.865 |
| C-H | CC(C)C(N)C(=O)O[CH]C(N)=O + [H] | 4.079 |
| C-H | C[C](C)C(N)C(=O)OCC(N)=O + [H] | 4.236 |
| C-O | CC(C)C(N)[C]=O + NC(=O)C[O] | 4.246 |
| C-N | CC(C)C(N)C(=O)OC[C]=O + [NH2] | 4.355 |
| N-H | CC(C)C([NH])C(=O)OCC(N)=O + [H] | 4.407 |
| C-H | [CH2]C(C)C(N)C(=O)OCC(N)=O + [H] | 4.442 |
| N-H | CC(C)C(N)C(=O)OCC([NH])=O + [H] | 4.919 |

## CC(C)C(N)C(=O)OCC1CC1

| bond | radicals formed | bond dissociation enthalpy (eV) |
| --- | --- | --- |
| C-C | C[CH]C + N[CH]C(=O)OCC1CC1 | 3.009 |
| C-H | CC(C)[C](N)C(=O)OCC1CC1 + [H] | 3.495 |
| C-N | CC(C)[CH]C(=O)OCC1CC1 + [NH2] | 3.498 |
| C-C | CC(C)[CH]N + O=[C]OCC1CC1 | 3.752 |
| C-C | [CH3] + C[CH]C(N)C(=O)OCC1CC1 | 3.858 |
| C-H | C[C](C)C(N)C(=O)OCC1CC1 + [H] | 4.214 |
| C-H | CC(C)C(N)C(=O)O[CH]C1CC1 + [H] | 4.219 |
| C-C | [CH2]OC(=O)C(N)C(C)C + [CH]1CC1 | 4.293 |
| C-O | CC(C)C(N)[C]=O + [O]CC1CC1 | 4.308 |
| N-H | CC(C)C([NH])C(=O)OCC1CC1 + [H] | 4.350 |
| C-H | [CH2]C(C)C(N)C(=O)OCC1CC1 + [H] | 4.407 |
| C-H | CC(C)C(N)C(=O)OC[C]1CC1 + [H] | 4.673 |
| C-H | CC(C)C(N)C(=O)OCC1[CH]C1 + [H] | 4.722 |